## Calculated conformers of CC(=O)c1nc(C(N)=O)cc(C(N)=O)n1 (gas phase, atoms numbered as in the SMILES, hydrogens last, from a machine-learned potential, ±0.004 eV)

{"conformer": "1", "shape": "C1-C2-C4-N5 0°; N5-C6-C7-N8 0°; C6-C7-N8-H19 -1°; C10-C11-C12-N13 179°; C11-C12-N13-H22 179°", "delta_e_ev": 0.000}
{"conformer": "2", "shape": "C1-C2-C4-N5 178°; N5-C6-C7-N8 -1°; C6-C7-N8-H19 1°; C10-C11-C12-N13 32°; C11-C12-N13-H22 175°", "delta_e_ev": 0.262}